Calculated geometry (isolated molecules, Å, at the energy minimum)

C[C@H](C=O)c1ccc(C#N)cc1, C10H9NO:

Rotational constants (GHz): 2.726, 0.453, 0.428

21
C[C@H](C=O)c1ccc(C#N)cc1 C10H9NO
H -1.521 -0.639 -2.374
C 0.193 -0.039 -0.281
O 0.633 -3.395 -0.721
C -0.224 2.875 2.751
C 0.554 2.213 0.526
H -0.880 -2.255 -2.721
C 1.075 -2.274 -0.779
H -1.655 -1.933 -1.178
C -1.016 -1.503 -1.947
C 0.326 -1.091 -1.358
H 2.079 -2.041 -0.381
C 0.691 1.249 -0.463
H 0.939 3.211 0.378
C -0.584 0.597 1.921
H -1.074 0.351 2.851
C -0.084 1.886 1.722
N -0.336 3.674 3.583
C -0.443 -0.354 0.923
H 0.971 -0.681 -2.142
H -0.831 -1.352 1.079
H 1.188 1.504 -1.390

CCOc1ccnc(NC)c1, C8H12N2O:

Rotational constants (GHz): 2.241, 0.607, 0.482

23
CCOc1ccnc(NC)c1 C8H12N2O
H -0.005 1.585 3.351
N -1.638 1.898 2.037
H -0.044 -0.252 1.646
C 0.079 -0.130 -0.482
H -1.328 0.415 3.479
H 2.956 -2.743 -0.902
C -1.091 1.464 3.298
H 0.412 -1.929 -2.393
H 1.489 -3.719 -1.027
H -1.545 2.048 4.093
N -1.523 2.145 -0.237
H -0.010 0.302 -2.614
H 1.881 -0.948 -2.264
C -1.149 1.437 0.843
O 0.851 -1.239 -0.499
C -0.342 0.301 0.769
C 1.283 -1.717 -1.769
C -0.305 0.583 -1.617
C -1.099 1.706 -1.417
H -1.996 2.835 1.976
C 2.093 -2.964 -1.526
H -1.412 2.291 -2.273
H 2.444 -3.369 -2.474

N#C/C=C\C=C/CC(=O)O, C7H7NO2:

Rotational constants (GHz): 3.351, 0.571, 0.534

17
N#C/C=C\C=C/CC(=O)O C7H7NO2
C 0.028 0.994 -0.880
H -0.694 1.595 1.062
C -0.854 -1.057 0.177
H 3.251 1.642 1.106
C 0.145 1.785 0.399
H -1.628 -2.867 0.957
H -0.482 -0.738 -1.933
H 0.358 1.483 -1.786
O 1.448 0.628 2.063
O 2.493 1.980 0.612
C -1.339 -2.310 0.079
C -1.499 -2.970 -1.177
N -1.632 -3.506 -2.196
H -0.748 -0.637 1.169
C 1.401 1.395 1.137
C -0.431 -0.265 -0.960
H 0.183 2.848 0.171